Relaxed molecules, computed positions (Å). Atoms in the order of the SMILES, hydrogens last

FC(F)(F)c1ccc([C@H]2COCO2)cc1:

Bonds of each atom but hydrogen, with their lengths:
F1: C2 1.337
C2: F1 1.337, F3 1.342, F4 1.337, C5 1.499
F3: C2 1.342
F4: C2 1.337
C5: C2 1.499, C6 1.391, C15 1.389
C6: C5 1.391, C7 1.388, H16 1.081
C7: C6 1.388, C8 1.393, H17 1.080
C8: C7 1.393, C9 1.501, C14 1.393
C9: C8 1.501, C10 1.528, O13 1.425, H18 1.092
C10: C9 1.528, O11 1.414, H19 1.086, H20 1.095
O11: C10 1.414, C12 1.401
C12: O11 1.401, O13 1.420, H21 1.095, H22 1.087
O13: C9 1.425, C12 1.420
C14: C8 1.393, C15 1.389, H23 1.083
C15: C5 1.389, C14 1.389, H24 1.079

Angles: F1–C2–F3 107°, F1–C2–F4 107°, F1–C2–C5 112°, F3–C2–F4 107°, F3–C2–C5 112°, F4–C2–C5 112°, C2–C5–C6 120°, C2–C5–C15 120°, C6–C5–C15 120°, C5–C6–C7 120°, C6–C7–C8 120°, C7–C8–C9 121°, C7–C8–C14 119°, C9–C8–C14 119°, C8–C9–C10 114°, C8–C9–O13 112°, C10–C9–O13 102°, C9–C10–O11 102°, C10–O11–C12 104°, O11–C12–O13 107°, C9–O13–C12 108°, C8–C14–C15 121°, C5–C15–C14 119°

atom x y z
F1 1.964 2.885 -3.004
C2 1.529 3.181 -1.775
F3 0.514 4.046 -1.923
F4 2.510 3.841 -1.151
C5 1.106 1.957 -1.020
C6 0.534 0.890 -1.706
C7 0.101 -0.228 -1.007
C8 0.238 -0.287 0.378
C9 -0.283 -1.457 1.160
C10 -1.759 -1.335 1.535
O11 -2.153 -2.688 1.651
C12 -1.505 -3.317 0.580
O13 -0.262 -2.657 0.392
C14 0.819 0.784 1.054
C15 1.248 1.909 0.361
H16 0.438 0.931 -2.782
H17 -0.324 -1.071 -1.532
H18 0.319 -1.599 2.060
H19 -1.934 -0.833 2.482
H20 -2.313 -0.832 0.735
H21 -2.095 -3.225 -0.338
H22 -1.340 -4.361 0.835
H23 0.948 0.735 2.128
H24 1.702 2.735 0.887

Nc1ncccc1-c1ccccc1:

Bonds of each atom but hydrogen, with their lengths:
N1: C2 1.382, H14 1.005, H15 1.007
C2: N1 1.382, N3 1.332, C7 1.413
N3: C2 1.332, C4 1.336
C4: N3 1.336, C5 1.383, H16 1.082
C5: C4 1.383, C6 1.391, H17 1.079
C6: C5 1.391, C7 1.387, H18 1.082
C7: C2 1.413, C6 1.387, C8 1.480
C8: C7 1.480, C9 1.398, C13 1.398
C9: C8 1.398, C10 1.391, H19 1.082
C10: C9 1.391, C11 1.391, H20 1.080
C11: C10 1.391, C12 1.390, H21 1.080
C12: C11 1.390, C13 1.390, H22 1.080
C13: C8 1.398, C12 1.390, H23 1.082

Angles: N1–C2–N3 116°, N1–C2–C7 121°, N3–C2–C7 123°, C2–N3–C4 118°, N3–C4–C5 124°, C4–C5–C6 118°, C5–C6–C7 120°, C2–C7–C6 117°, C2–C7–C8 122°, C6–C7–C8 121°, C7–C8–C9 121°, C7–C8–C13 120°, C9–C8–C13 119°, C8–C9–C10 121°, C9–C10–C11 120°, C10–C11–C12 120°, C11–C12–C13 120°, C8–C13–C12 121°

atom x y z
N1 -0.197 -1.070 -2.221
C2 -1.098 -0.998 -1.176
N3 -2.262 -1.614 -1.378
C4 -3.185 -1.550 -0.414
C5 -2.993 -0.895 0.789
C6 -1.771 -0.262 0.993
C7 -0.794 -0.291 0.009
C8 0.514 0.367 0.223
C9 1.037 1.271 -0.706
C10 2.256 1.899 -0.475
C11 2.972 1.632 0.687
C12 2.462 0.735 1.618
C13 1.242 0.109 1.388
H14 0.775 -0.978 -1.981
H15 -0.405 -1.816 -2.864
H16 -4.116 -2.060 -0.625
H17 -3.770 -0.876 1.538
H18 -1.573 0.272 1.913
H19 0.478 1.487 -1.607
H20 2.641 2.601 -1.200
H21 3.921 2.117 0.863
H22 3.014 0.518 2.521
H23 0.852 -0.598 2.108